Distorted molecules: computed positions (Å), displacements from the relaxed shape (Å), forces (eV/Å, ±0.009) and work on the way back, half of force times distance (eV); atoms in the order of the SMILES, hydrogens last

# C/C=C\C=C/c1ccc(F)cc1

C1: at (3.65, 0.15, 2.07); moved by (0.06, 0.03, -0.02); force (-0.22, -4.49, 0.00); work (0.07)
C2: at (2.80, 0.59, 0.99); moved by (0.00, -0.17, 0.00); force (6.91, 4.47, -0.66); work (0.38)
C3: at (1.61, 0.39, 0.70); moved by (0.11, -0.16, 0.01); force (-9.67, 1.44, -3.50); work (0.66)
C4: at (0.62, -0.30, 1.53); moved by (0.02, 0.01, 0.09); force (-6.02, 0.18, -8.42); work (0.44)
C5: at (-0.76, -0.72, 1.02); moved by (-0.12, -0.04, -0.05); force (6.78, 1.80, 4.40); work (0.55)
C6: at (-1.33, -0.27, -0.17); moved by (-0.01, 0.12, 0.03); force (-3.36, -1.07, -2.37); work (0.08)
C7: at (-0.69, -0.39, -1.45); moved by (-0.05, 0.01, -0.02); force (2.88, -0.67, 2.06); work (0.10)
C8: at (-1.30, -0.25, -2.61); moved by (0.01, -0.12, 0.01); force (-4.25, 1.34, -2.03); work (0.11)
C9: at (-2.82, 0.01, -2.54); moved by (-0.15, -0.13, 0.03); force (9.05, -0.89, -3.96); work (0.68)
F10: at (-3.31, 0.38, -3.66); moved by (0.01, -0.03, 0.05); force (-1.85, 0.57, -2.74); work (0.09)
C11: at (-3.41, 0.10, -1.44); moved by (-0.03, -0.04, -0.06); force (-0.51, -0.74, 7.40); work (0.20)
C12: at (-2.74, -0.14, -0.18); moved by (-0.05, 0.00, 0.03); force (3.82, 0.46, -4.95); work (0.17)
H13: at (4.49, -0.52, 1.66); moved by (0.02, -0.15, -0.02); force (-0.79, 1.71, 0.95); work (0.15)
H14: at (3.84, 0.86, 2.82); moved by (-0.09, -0.01, 0.02); force (1.06, 1.19, 0.41); work (0.05)
H15: at (3.04, -0.60, 2.63); moved by (0.02, 0.03, 0.00); force (0.36, 0.08, -0.04); work (0.00)
H16: at (3.22, 1.45, 0.39); moved by (-0.12, -0.02, 0.02); force (0.17, -1.10, 0.35); work (0.00)
H17: at (1.03, 1.20, -0.31); moved by (-0.05, 0.12, -0.17); force (1.86, -2.75, 3.12); work (0.48)
H18: at (0.97, -0.65, 2.36); moved by (0.04, 0.00, -0.06); force (1.65, -2.36, 5.52); work (0.13)
H19: at (-1.32, -1.22, 1.78); moved by (-0.09, 0.02, -0.01); force (-0.51, -0.09, 0.04); work (-0.02)
H20: at (0.38, -0.68, -1.41); moved by (-0.03, -0.04, 0.05); force (-0.76, 0.53, -0.14); work (0.00)
H21: at (-0.80, -0.10, -3.59); moved by (0.00, 0.04, -0.02); force (-0.41, -0.65, 0.82); work (0.02)
H22: at (-4.36, 0.42, -1.41); moved by (0.08, 0.08, -0.02); force (-3.65, 0.94, 0.10); work (0.11)
H23: at (-3.16, -0.13, 0.71); moved by (0.07, 0.02, -0.02); force (-2.55, 0.11, 3.66); work (0.12)

Sum of the work: 4.57 eV. Energy above the relaxed shape: 4.87 eV

# CC(=O)C[C@@H](CCO)N=O

C1: at (0.95, -2.58, 0.20); moved by (-0.10, -0.04, 0.18); force (4.61, 0.97, -13.25); work (1.44)
C2: at (0.44, -1.19, -0.45); moved by (-0.08, 0.14, 0.24); force (-5.20, -10.84, -7.40); work (1.44)
O3: at (-0.35, -1.46, -1.54); moved by (-0.07, -0.06, 0.06); force (2.74, 1.70, 4.86); work (0.00)
C4: at (0.88, 0.03, -0.31); moved by (-0.19, 0.03, -0.09); force (6.40, 6.71, 3.93); work (0.68)
C5: at (0.18, 1.24, -0.88); moved by (-0.09, 0.05, -0.17); force (-1.91, -0.89, 13.80); work (1.11)
C6: at (-1.30, 1.44, -0.26); moved by (-0.11, 0.20, 0.01); force (2.97, -18.38, 1.72); work (1.99)
C7: at (-1.35, 0.81, 1.24); moved by (0.10, -0.04, 0.07); force (-5.81, 1.62, -1.13); work (0.36)
O8: at (-1.30, -0.62, 1.53); moved by (0.01, -0.07, 0.13); force (-2.12, 1.29, -4.28); work (0.33)
N9: at (0.90, 2.43, -0.10); moved by (-0.04, 0.04, 0.02); force (-1.46, -2.19, -1.49); work (0.03)
O10: at (1.73, 2.80, -0.84); moved by (0.00, -0.11, 0.03); force (2.41, 2.00, -0.62); work (0.12)
H11: at (0.35, -3.37, -0.46); moved by (-0.38, 0.07, 0.03); force (1.82, 1.57, 1.76); work (0.26)
H12: at (2.23, -2.52, 0.03); moved by (0.09, -0.01, -0.04); force (-3.85, -0.70, 0.74); work (0.18)
H13: at (0.66, -2.45, 1.04); moved by (-0.01, 0.08, 0.00); force (-2.99, 0.47, 11.24); work (-0.03)
H14: at (1.21, 0.08, 1.07); moved by (0.08, 0.09, 0.20); force (-1.17, 0.53, -3.86); work (0.41)
H15: at (2.00, 0.08, -0.69); moved by (-0.10, 0.00, -0.10); force (-1.84, -0.33, 0.64); work (-0.06)
H16: at (0.05, 1.39, -1.77); moved by (-0.30, 0.12, 0.03); force (0.02, 1.51, -9.85); work (0.06)
H17: at (-1.46, 2.30, -0.45); moved by (0.10, 0.04, -0.01); force (-3.57, 10.98, -1.81); work (-0.05)
H18: at (-1.94, 0.40, -0.79); moved by (-0.17, -0.19, 0.14); force (1.24, 3.81, 0.50); work (0.43)
H19: at (-0.79, 1.45, 1.76); moved by (-0.06, 0.11, -0.07); force (3.45, 1.16, 2.73); work (0.14)
H20: at (-2.41, 1.25, 1.69); moved by (0.04, 0.06, 0.22); force (1.94, -1.33, -1.20); work (0.13)
H21: at (-1.96, -0.91, 0.73); moved by (0.01, 0.08, -0.14); force (2.33, 0.34, 2.98); work (0.18)

Sum of the work: 9.17 eV. Energy above the relaxed shape: 9.32 eV

# C=C/C(CC(N)=O)=N\C

C1: at (-1.30, 1.36, 1.45); moved by (-0.06, -0.09, 0.07); force (-11.18, 18.79, -0.78); work (0.54)
C2: at (-0.63, 0.47, 1.58); moved by (-0.09, 0.16, 0.17); force (10.13, -16.45, -8.87); work (2.53)
C3: at (-0.26, -0.40, 0.25); moved by (0.01, 0.10, 0.04); force (2.53, -5.23, 0.82); work (0.23)
C4: at (-1.02, -0.17, -0.96); moved by (0.01, 0.01, 0.10); force (2.85, -5.41, -0.55); work (0.04)
C5: at (-0.50, 0.85, -1.69); moved by (-0.14, -0.09, 0.15); force (10.99, -2.43, -3.07); work (0.89)
N6: at (0.81, 0.81, -2.35); moved by (-0.08, 0.18, -0.08); force (1.41, -9.81, 4.14); work (1.10)
O7: at (-0.94, 1.83, -1.95); moved by (-0.04, -0.17, 0.12); force (-8.64, 12.06, -1.78); work (0.96)
N8: at (0.63, -1.58, 0.01); moved by (0.02, -0.15, -0.12); force (-4.08, 5.89, 2.90); work (0.66)
C9: at (1.28, -1.78, 1.29); moved by (-0.14, -0.04, -0.02); force (4.07, -1.23, 1.12); work (0.27)
H10: at (-1.25, 1.97, 2.44); moved by (0.14, -0.05, 0.15); force (-1.50, -0.22, -2.08); work (0.26)
H11: at (-1.60, 1.75, 0.45); moved by (0.06, -0.10, -0.02); force (-0.36, 0.26, 1.14); work (0.04)
H12: at (-0.32, 0.14, 2.37); moved by (-0.20, 0.17, 0.03); force (3.83, -3.58, 8.36); work (0.56)
H13: at (-0.96, -1.03, -1.68); moved by (0.07, 0.05, -0.01); force (-0.05, 0.19, 1.07); work (0.00)
H14: at (-1.94, 0.12, -0.92); moved by (0.11, 0.00, -0.06); force (-5.73, 1.11, 1.21); work (0.35)
H15: at (1.38, -0.15, -1.77); moved by (0.04, 0.05, 0.15); force (-1.82, 3.25, -2.57); work (0.15)
H16: at (1.59, 1.34, -2.57); moved by (0.15, -0.01, 0.14); force (0.37, 2.38, -0.06); work (-0.01)
H17: at (0.68, -2.15, 2.11); moved by (-0.12, -0.01, -0.01); force (-0.87, -0.27, -0.14); work (-0.05)
H18: at (2.12, -2.67, 1.18); moved by (-0.03, -0.18, 0.14); force (-1.72, 2.54, 0.24); work (0.19)
H19: at (1.72, -0.80, 1.75); moved by (-0.23, 0.06, 0.06); force (-0.22, -1.84, -1.10); work (0.06)

Sum of the work: 8.76 eV. Energy above the relaxed shape: 8.82 eV

# C[C@@H]1C=CCOO1

C1: at (-1.02, 1.90, 0.40); moved by (-0.07, 0.04, 0.03); force (2.50, -2.06, -1.75); work (0.15)
C2: at (-0.37, 0.52, 0.68); moved by (0.00, 0.02, -0.01); force (-1.09, -0.89, 1.98); work (0.02)
C3: at (0.99, 0.28, 0.12); moved by (0.00, -0.02, 0.04); force (1.12, -0.37, -1.50); work (0.03)
C4: at (1.28, -0.85, -0.60); moved by (0.01, -0.05, 0.00); force (0.18, 2.06, 1.41); work (0.05)
C5: at (0.25, -1.94, -0.62); moved by (-0.01, -0.03, 0.04); force (1.76, -1.42, -0.83); work (0.00)
O6: at (-0.68, -1.79, 0.36); moved by (0.04, -0.04, 0.02); force (-1.74, 0.93, 1.46); work (0.04)
O7: at (-1.33, -0.44, 0.18); moved by (-0.04, -0.01, 0.05); force (1.08, -0.32, -0.18); work (0.02)
H8: at (-1.97, 1.90, 0.79); moved by (-0.02, -0.05, 0.00); force (-2.05, 0.40, 1.17); work (-0.01)
H9: at (-0.32, 2.58, 0.78); moved by (0.00, -0.06, -0.01); force (0.40, 1.36, 0.90); work (0.05)
H10: at (-1.06, 2.07, -0.66); moved by (-0.05, 0.07, 0.05); force (-0.15, -0.07, -0.30); work (0.01)
H11: at (-0.35, 0.36, 1.83); moved by (-0.02, 0.01, 0.06); force (0.10, 0.38, -1.59); work (0.05)
H12: at (1.74, 1.13, 0.23); moved by (0.03, 0.03, 0.04); force (-0.85, -1.10, -0.16); work (0.03)
H13: at (2.26, -0.94, -1.10); moved by (0.05, 0.00, 0.01); force (-0.66, -0.18, 0.28); work (0.02)
H14: at (-0.18, -2.03, -1.59); moved by (0.03, -0.05, 0.06); force (-0.55, 0.09, -0.85); work (0.04)
H15: at (0.66, -2.98, -0.42); moved by (-0.06, -0.11, 0.01); force (-0.04, 1.20, -0.02); work (0.06)

Sum of the work: 0.55 eV. Energy above the relaxed shape: 0.56 eV